## Reaction enthalpies from bond strengths (calculated, gas phase, 298.15 K, bond dissociation enthalpies in kcal/mol, from a machine-learned potential, ±0.7 kcal/mol)

CC(c1ccc2nncnc2c1)C1COCOC1 + hydrogen chloride, Cl → CC(c1ccc2nncnc2c1Cl)C1COCOC1 + hydrogen, [H][H]: ΔH 17.5 kcal/mol
  broken: C-H in CC(c1ccc2nncnc2c1)C1COCOC1 114.9, Cl-H in hydrogen chloride, Cl 103.0
  formed: C-Cl in CC(c1ccc2nncnc2c1Cl)C1COCOC1 96.3, H-H in hydrogen, [H][H] 104.1

CC(c1ccccc1)c1cccc2ccc3ccccc3c12 + hydrogen sulfide, S → thiophenol, Sc1ccccc1 + CCc1cccc2ccc3ccccc3c12: ΔH 5.2 kcal/mol
  broken: C-C in CC(c1ccccc1)c1cccc2ccc3ccccc3c12 87.7, S-H in hydrogen sulfide, S 90.9
  formed: C-S in thiophenol, Sc1ccccc1 87.6, C-H in CCc1cccc2ccc3ccccc3c12 85.8

CC(c1ccccc1)c1cn[nH]n1 + water, O → CC(O)c1cn[nH]n1 + benzene, c1ccccc1: ΔH 12.5 kcal/mol
  broken: C-C in CC(c1ccccc1)c1cn[nH]n1 91.3, O-H in water, O 118.6
  formed: C-O in CC(O)c1cn[nH]n1 84.8, C-H in benzene, c1ccccc1 112.6